# Calculated isomers (isolated molecules, 298.15 K)

## C14H28FN2O2P (±1.3 kJ/mol)

isomer                                                   enthalpy above the lowest of these (kJ/mol)
CP(C)[C@@H]1CCC[C@@]2(NO)C[C@@](F)(CN)CC[C@H]2[C@@H]1O   15
CP(C)[C@@H]1CCC[C@@]2(NO)C[C@@](F)(CN)CC[C@H]2[C@H]1O    14
CP(C)[C@@H]1CCC[C@@]2(NO)C[C@](F)(CN)CC[C@@H]2[C@@H]1O   6
CP(C)[C@@H]1CCC[C@@]2(NO)C[C@@](F)(CN)CC[C@@H]2[C@@H]1O  0

## C18H19N3OS (±1.4 kJ/mol)

isomer                                          enthalpy above the lowest of these (kJ/mol)
O[C@@H](c1ccccc1)[C@@H](CSc1ccncc1)Nc1cc[nH]c1  7
O[C@@H](c1ccccc1)[C@H](CSc1ccncc1)Nc1cc[nH]c1   0

## C11H14N2O3 (±1.1 kJ/mol)

isomer                      enthalpy above the lowest of these (kJ/mol)
COCCC(=O)O/N=C\c1ccc(N)cc1  7
COCCC(=O)O/N=C/c1ccc(N)cc1  0

## C11H10F3N5O3 (±4 kJ/mol)

isomer                                      enthalpy above the lowest of these (kJ/mol)
C=C/C(=N/OCOc1cc[nH]c1)c1[nH]nnc1OC(F)(F)F  249
CCOC(=O)c1nnc(OCC)c2nnc(C(F)(F)F)nc12       99
COC(=O)NNc1cc(/C=C\c2[nH]cnc2C(F)(F)F)no1   50
O=C(c1cncnn1)c1cn(COC(F)(F)F)c(CCO)n1       0

## C8H10O3 (±0.9 kJ/mol)

isomer                 enthalpy above the lowest of these (kJ/mol)
CC(=O)C/C=C\C(=O)CC=O  4
CC(=O)C/C=C/C(=O)CC=O  0

## C10H17NOS2 (±1 kJ/mol)

isomer                                      enthalpy above the lowest of these (kJ/mol)
OC[C@@H]1N[C@]23CC[C@@H]2CCS[C@H]3[C@H]1S   137
OC[C@@H]1N[C@@]23CC[C@H]2CCS[C@H]3[C@@H]1S  21
OC[C@@H]1N[C@]23CC[C@@H]2CCS[C@@H]3[C@H]1S  20
OC[C@@H]1N[C@]23CC[C@H]2CCS[C@@H]3[C@@H]1S  0

## C9H12FN (±2 kJ/mol)

isomer                enthalpy above the lowest of these (kJ/mol)
NC[C@@H](CF)c1ccccc1  14
FCNCCc1ccccc1         8
CC[C@@H](F)Cc1ccncc1  0

## C6H11NO2 (±0.8 kJ/mol)

isomer                      enthalpy above the lowest of these (kJ/mol)
CC(=O)[C@@H]1CO[C@@H](N)C1  5
CC(=O)[C@@H]1CO[C@H](N)C1   0